Bond dissociation enthalpies, calculated (isolated molecules, 298.15 K, from a machine-learned potential, ±2 kJ/mol)

CC(=O)Nc1ccccc1C

| bond | radicals formed | bond dissociation enthalpy (kJ/mol) |
| --- | --- | --- |
| C-H | CC(=O)Nc1cc[c]cc1C + [H] | 474 |
| C-H | CC(=O)Nc1[c]cccc1C + [H] | 473 |
| C-H | CC(=O)Nc1c[c]ccc1C + [H] | 472 |
| C-H | CC(=O)Nc1ccc[c]c1C + [H] | 471 |
| C-N | CC([NH])=O + Cc1[c]cccc1 | 457 |
| C-C | CC(=O)Nc1[c]cccc1 + [CH3] | 432 |
| C-H | [CH2]C(=O)Nc1ccccc1C + [H] | 409 |
| N-H | CC(=O)[N]c1ccccc1C + [H] | 396 |
| C-H | [CH2]c1ccccc1NC(C)=O + [H] | 376 |
| C-C | [CH3] + Cc1ccccc1N[C]=O | 366 |
| C-N | C[C]=O + Cc1ccccc1[NH] | 341 |

CC(=O)Nc1ccccc1C(=O)O

| bond | radicals formed | bond dissociation enthalpy (kJ/mol) |
| --- | --- | --- |
| C-N | CC([NH])=O + O=C(O)c1[c]cccc1 | 477 |
| C-H | CC(=O)Nc1cc[c]cc1C(=O)O + [H] | 476 |
| C-H | CC(=O)Nc1ccc[c]c1C(=O)O + [H] | 474 |
| C-H | CC(=O)Nc1[c]cccc1C(=O)O + [H] | 472 |
| C-H | CC(=O)Nc1c[c]ccc1C(=O)O + [H] | 471 |
| O-H | CC(=O)Nc1ccccc1C([O])=O + [H] | 465 |
| C-C | CC(=O)Nc1[c]cccc1 + O=[C]O | 461 |
| C-O | CC(=O)Nc1ccccc1[C]=O + [OH] | 458 |
| N-H | CC(=O)[N]c1ccccc1C(=O)O + [H] | 435 |
| C-H | [CH2]C(=O)Nc1ccccc1C(=O)O + [H] | 409 |
| C-C | [CH3] + O=[C]Nc1ccccc1C(=O)O | 371 |
| C-N | C[C]=O + [NH]c1ccccc1C(=O)O | 354 |

CC(=O)Nc1ccccc1C(C)(C)C

| bond | radicals formed | bond dissociation enthalpy (kJ/mol) |
| --- | --- | --- |
| C-H | CC(=O)Nc1c[c]ccc1C(C)(C)C + [H] | 473 |
| C-H | CC(=O)Nc1cc[c]cc1C(C)(C)C + [H] | 471 |
| C-H | CC(=O)Nc1[c]cccc1C(C)(C)C + [H] | 469 |
| C-H | CC(=O)Nc1ccc[c]c1C(C)(C)C + [H] | 460 |
| C-N | CC([NH])=O + CC(C)(C)c1[c]cccc1 | 431 |
| C-H | [CH2]C(=O)Nc1ccccc1C(C)(C)C + [H] | 410 |
| C-H | [CH2]C(C)(C)c1ccccc1NC(C)=O + [H] | 409 |
| C-C | CC(=O)Nc1[c]cccc1 + C[C](C)C | 390 |
| N-H | CC(=O)[N]c1ccccc1C(C)(C)C + [H] | 385 |
| C-C | [CH3] + CC(C)(C)c1ccccc1N[C]=O | 366 |
| C-N | C[C]=O + CC(C)(C)c1ccccc1[NH] | 329 |
| C-C | C[C](C)c1ccccc1NC(C)=O + [CH3] | 312 |

CC(=O)Nc1ccccc1C(C)=O

| bond | radicals formed | bond dissociation enthalpy (kJ/mol) |
| --- | --- | --- |
| C-H | CC(=O)Nc1cc[c]cc1C(C)=O + [H] | 476 |
| C-H | CC(=O)Nc1[c]cccc1C(C)=O + [H] | 471 |
| C-H | CC(=O)Nc1c[c]ccc1C(C)=O + [H] | 471 |
| C-N | CC([NH])=O + CC(=O)c1[c]cccc1 | 470 |
| C-H | CC(=O)Nc1ccc[c]c1C(C)=O + [H] | 464 |
| N-H | CC(=O)[N]c1ccccc1C(C)=O + [H] | 430 |
| C-C | CC(=O)Nc1[c]cccc1 + C[C]=O | 425 |
| C-H | [CH2]C(=O)Nc1ccccc1C(C)=O + [H] | 409 |
| C-H | [CH2]C(=O)c1ccccc1NC(C)=O + [H] | 406 |
| C-C | [CH3] + CC(=O)c1ccccc1N[C]=O | 371 |
| C-N | C[C]=O + CC(=O)c1ccccc1[NH] | 367 |
| C-C | CC(=O)Nc1ccccc1[C]=O + [CH3] | 357 |